# Vibrations (computed, isolated molecules, harmonic)

## O=C(/C=C\c1ccccc1)OCO, C10H10O3

Harmonic vibrations (cm^-1): 14, 26, 84, 120, 150, 181, 216, 277, 333, 373, 410, 483, 486, 535, 569, 624, 655, 699, 712, 754, 781, 819, 847, 854, 932, 950, 988, 998, 1007, 1015, 1019, 1051, 1074, 1106, 1130, 1174, 1200, 1205, 1217, 1269, 1311, 1339, 1365, 1418, 1450, 1466, 1486, 1520, 1534, 1625, 1650, 1681, 1760, 3073, 3141, 3173, 3177, 3186, 3197, 3202, 3208, 3239, 3798
Zero-point energy: 114.8 kcal/mol
Entropy at 298.15 K (vibrations below 60 cm^-1 counted as 60): 446.5 J/(mol K)
Rotational constants (GHz): 2.083, 0.381, 0.333

## O=C(/C=C\c1ccccc1)OCc1ccncc1, C15H13NO2

Harmonic vibrations (cm^-1): 25, 34, 48, 67, 79, 94, 143, 170, 231, 238, 274, 330, 382, 399, 413, 440, 457, 498, 554, 585, 613, 627, 663, 677, 710, 745, 762, 778, 790, 815, 837, 863, 870, 893, 900, 940, 983, 986, 991, 1005, 1008, 1010, 1011, 1017, 1034, 1050, 1093, 1103, 1110, 1171, 1174, 1202, 1235, 1238, 1253, 1255, 1280, 1305, 1326, 1358, 1374, 1403, 1428, 1446, 1481, 1498, 1532, 1532, 1613, 1623, 1649, 1650, 1678, 1778, 3090, 3152, 3154, 3172, 3174, 3174, 3178, 3187, 3193, 3197, 3197, 3203, 3207
Zero-point energy: 154.6 kcal/mol
Entropy at 298.15 K (vibrations below 60 cm^-1 counted as 60): 517.1 J/(mol K)
Rotational constants (GHz): 0.547, 0.440, 0.289

## O=C(/C=C/c1ccco1)OCBr, C8H7BrO3

Harmonic vibrations (cm^-1): 30, 38, 70, 83, 106, 171, 216, 273, 326, 342, 404, 522, 604, 640, 662, 688, 746, 760, 768, 830, 879, 890, 899, 923, 950, 988, 1003, 1035, 1078, 1107, 1166, 1191, 1229, 1291, 1299, 1316, 1318, 1349, 1430, 1476, 1525, 1604, 1693, 1792, 3131, 3189, 3220, 3223, 3260, 3271, 3292
Zero-point energy: 86.2 kcal/mol
Entropy at 298.15 K (vibrations below 60 cm^-1 counted as 60): 454.9 J/(mol K)
Rotational constants (GHz): 2.633, 0.194, 0.191